Proton affinities (computed, gas phase, 298.15 K, ±1.8 kJ/mol)

CC(C)(C)CC(F)C#N

ion formed: atom, proton affinity (kJ/mol)
CC(C)(C)CC(F)C#[NH+]: N, 769

CC(C)C#N

CC(C)C#[NH+]: N, 802